Distorted molecules, calculated positions (Å), displacements from the relaxed shape (Å), forces (eV/Å, ±0.009) and work on the way back, half of force times distance (eV). Atoms in the order of the SMILES, hydrogens last

**NCCC(=O)O**

13
positions, displacements, forces, work
N -1.539 1.016 -0.052 -0.039 -0.009 0.001 1.258 -2.505 -2.238 0.014
C -0.319 0.911 0.655 -0.055 -0.029 -0.062 0.598 -0.087 3.395 0.120
C 0.298 -0.473 0.611 0.012 0.000 -0.051 -5.862 -1.007 3.425 0.123
C 0.690 -0.922 -0.677 -0.034 -0.061 0.043 1.244 0.999 -2.232 0.100
O 0.678 -0.073 -1.584 -0.022 0.078 0.110 0.322 -2.979 0.464 0.094
O 1.209 -2.217 -0.692 0.038 -0.086 0.074 -0.610 1.744 -2.336 0.173
H -1.217 1.022 -1.045 0.061 0.017 -0.005 -1.277 0.569 0.942 0.036
H -1.957 1.812 0.285 0.008 -0.093 0.159 -1.434 2.226 -0.120 0.119
H -0.531 1.221 1.759 -0.038 0.044 0.003 0.432 -0.924 -1.635 0.031
H 0.419 1.583 0.354 -0.090 -0.054 -0.027 1.250 1.469 -0.776 0.085
H 1.014 -0.621 1.353 -0.131 -0.029 0.028 1.414 -0.272 1.079 0.074
H -0.719 -1.067 1.064 -0.248 0.120 0.077 2.859 0.616 -1.457 0.374
H 1.425 -2.384 -1.655 -0.010 -0.090 0.025 -0.195 0.151 1.489 -0.013

Sum of the work: 1.330 eV. Energy above the relaxed shape: 1.381 eV

**Cc1ccc(/C=C\[C@H]2C[C@@H]2[SiH3])cc1**

29
positions, displacements, forces, work
C 0.779 2.713 3.560 -0.030 -0.012 0.009 2.227 3.276 4.058 0.035
C 0.977 1.886 2.484 -0.071 0.098 0.081 2.695 -5.925 -7.518 0.690
C 0.089 0.765 1.959 -0.002 -0.084 -0.067 0.596 7.280 6.740 0.532
C 0.328 -0.011 0.997 0.028 -0.011 0.051 1.208 -2.846 -5.171 0.099
C 1.500 0.175 0.183 0.021 0.108 -0.016 -2.080 -3.667 -2.022 0.204
C 1.710 -0.775 -1.014 -0.036 0.045 -0.072 5.883 3.317 7.245 0.292
C 0.822 -1.222 -1.742 -0.040 0.029 0.112 -2.184 -4.716 -6.638 0.396
C -0.547 -0.914 -1.868 0.010 -0.043 0.086 -3.194 3.053 -0.683 0.111
C -1.247 -1.250 -3.206 0.051 -0.090 0.018 -6.465 7.883 4.201 0.482
C -1.605 -1.956 -2.027 0.004 0.023 -0.034 -1.588 -3.264 2.074 0.076
Si -3.302 -1.759 -1.040 -0.105 -0.038 0.047 3.454 2.143 -1.073 0.247
C 2.432 1.045 0.546 -0.019 0.055 -0.051 1.246 2.492 1.354 -0.022
C 2.164 1.907 1.664 -0.073 0.068 -0.009 0.705 0.728 1.477 0.008
H 0.078 2.300 4.280 0.006 -0.019 0.037 -0.032 0.439 0.178 0.001
H 1.864 2.981 4.095 0.135 0.067 -0.008 -2.767 -0.947 -1.008 0.214
H 0.522 3.695 3.175 0.087 0.009 -0.022 -0.693 0.274 0.427 0.034
H -0.836 0.774 2.435 -0.009 0.005 -0.160 -1.590 -0.534 0.973 0.072
H -0.511 -0.676 0.804 -0.065 0.068 0.102 0.699 -0.411 -0.699 0.072
H 2.726 -1.196 -0.900 -0.050 -0.056 0.156 -0.518 0.258 -1.024 0.074
H 1.194 -1.947 -2.591 -0.024 -0.015 0.031 -0.804 0.969 1.719 -0.029
H -0.971 0.093 -1.470 -0.131 0.060 -0.038 1.129 -1.894 -0.416 0.123
H -0.831 -1.571 -3.979 -0.083 0.074 0.039 3.849 -3.127 -6.145 0.395
H -2.144 -0.323 -3.562 -0.116 0.112 -0.008 2.857 -2.688 0.995 0.320
H -1.216 -3.000 -2.078 -0.026 -0.023 -0.083 -0.229 0.701 0.495 0.026
H -2.963 -1.946 0.348 0.080 0.075 -0.005 -0.137 -0.258 0.694 0.017
H -3.599 -0.311 -1.289 -0.025 -0.012 -0.051 -0.125 -0.309 0.188 0.001
H -4.323 -2.529 -1.540 -0.042 0.039 0.086 -1.672 -1.442 -0.650 0.021
H 3.399 1.175 0.009 0.015 0.132 -0.040 -0.967 -0.216 0.384 0.029
H 3.060 2.556 1.942 0.056 0.008 -0.014 -1.498 -0.570 -0.160 0.043

Sum of the work: 4.564 eV. Energy above the relaxed shape: 4.660 eV

**CC#CC(=O)C(=O)SC**

15
positions, displacements, forces, work
C -0.883 -3.305 1.850 0.022 -0.081 0.007 0.207 1.277 -1.449 0.055
C -0.448 -2.201 0.758 0.077 0.089 -0.035 -1.843 -4.384 3.431 0.326
C -0.228 -1.480 -0.165 -0.021 0.041 -0.084 -0.798 -2.616 2.761 0.161
C 0.078 -0.584 -1.053 -0.093 -0.007 0.044 2.001 3.791 -8.255 0.288
O 0.335 -0.905 -2.308 -0.072 -0.038 -0.059 -0.924 1.849 4.841 0.145
C 0.169 1.014 -0.544 -0.097 0.128 0.097 1.208 -5.157 -6.525 0.705
O 0.049 1.281 0.552 0.026 0.050 0.063 -0.991 2.033 5.850 -0.222
S 0.761 1.890 -1.909 -0.001 -0.059 0.038 -0.189 0.927 0.292 0.022
C 0.877 3.395 -0.936 0.127 -0.081 0.059 -9.243 4.059 -9.484 1.031
H -1.743 -4.039 1.588 -0.145 -0.071 0.131 2.022 1.111 -0.400 0.212
H 0.041 -3.763 2.286 0.064 -0.022 0.068 -1.008 0.139 -0.667 0.056
H -1.348 -2.716 2.615 0.027 -0.018 -0.055 0.004 0.385 0.679 0.022
H 1.108 4.218 -1.739 0.034 -0.045 -0.067 0.125 -1.414 1.917 0.030
H -0.219 3.768 -0.509 0.033 0.085 0.123 2.597 -1.256 -1.165 0.082
H 1.414 3.319 -0.214 -0.019 -0.079 -0.059 6.833 -0.746 8.172 0.277

Sum of the work: 3.190 eV. Energy above the relaxed shape: 3.144 eV

**O=c1cc([C@H]2CO2)cc[nH]1**

17
positions, displacements, forces, work
O 0.700 -1.868 -2.872 0.000 0.000 0.000 -0.013 0.038 0.059 0.000
C 0.684 -1.303 -1.789 0.000 0.000 0.000 0.054 -0.037 -0.020 0.000
C -0.200 -0.224 -1.402 0.000 0.000 0.000 -0.149 0.191 0.027 0.000
C -0.152 0.337 -0.163 0.000 0.000 0.000 1.105 -1.111 0.534 0.000
C -1.061 1.360 0.282 0.048 -0.049 0.084 -2.402 2.559 -4.969 0.329
C -1.808 1.390 1.487 0.000 0.000 0.000 -0.580 -0.440 1.577 0.000
O -0.721 2.285 1.258 0.000 0.000 0.000 0.714 0.262 1.007 0.000
C 0.800 -0.113 0.803 0.000 0.000 0.000 0.235 -0.239 -0.133 0.000
C 1.640 -1.113 0.454 0.000 0.000 0.000 0.077 -0.042 0.041 0.000
N 1.573 -1.681 -0.784 0.000 0.000 0.000 -0.028 0.037 0.006 0.000
H -0.902 0.111 -2.152 0.000 0.000 0.000 -0.025 0.009 0.007 0.000
H -1.594 1.904 -0.635 0.000 0.000 0.000 1.050 -1.262 1.783 0.000
H -1.599 0.584 2.180 0.000 0.000 0.000 -0.044 0.146 0.290 0.000
H -2.780 1.858 1.570 0.000 0.000 0.000 0.002 -0.092 -0.205 0.000
H 0.868 0.356 1.771 0.000 0.000 0.000 -0.007 0.002 0.003 0.000
H 2.397 -1.508 1.115 0.000 0.000 0.000 0.006 -0.012 -0.004 0.000
H 2.203 -2.425 -1.038 0.000 0.000 0.000 0.006 -0.007 -0.001 0.000

Sum of the work: 0.329 eV. Energy above the relaxed shape: 0.347 eV

**C=CCc1cnn[nH]1**

15
positions, displacements, forces, work
C 0.727 -2.337 0.747 0.000 0.000 0.000 -0.017 -0.042 0.019 0.000
C 1.019 -1.052 0.558 0.000 0.000 0.000 0.023 0.040 0.002 0.000
C 0.127 0.078 0.982 0.000 0.000 0.000 0.059 0.157 0.133 0.000
C -0.356 0.874 -0.185 0.000 0.000 0.000 -0.384 -1.862 -1.173 0.000
C -0.495 2.217 -0.427 0.000 0.000 0.000 0.044 -0.914 0.038 0.000
N -1.011 2.395 -1.675 0.000 0.000 0.000 -0.067 -1.422 -0.233 0.000
N -1.197 1.231 -2.225 0.000 0.000 0.000 -0.114 -1.033 -0.439 0.000
N -0.810 0.194 -1.357 -0.004 -0.116 -0.028 0.746 13.041 3.680 0.809
H -0.184 -2.637 1.249 0.000 0.000 0.000 0.008 0.004 -0.010 0.000
H 1.396 -3.120 0.421 0.000 0.000 0.000 -0.010 0.013 -0.001 0.000
H 1.939 -0.777 0.054 0.000 0.000 0.000 -0.001 0.002 -0.003 0.000
H 0.663 0.754 1.649 0.000 0.000 0.000 0.019 -0.020 0.038 0.000
H -0.721 -0.319 1.541 0.000 0.000 0.000 -0.012 -0.005 -0.004 0.000
H -0.260 3.050 0.210 0.000 0.000 0.000 0.021 -0.058 0.043 0.000
H -0.841 -0.665 -1.570 0.000 0.000 0.000 -0.314 -7.899 -2.090 0.000

Sum of the work: 0.809 eV. Energy above the relaxed shape: 0.766 eV

**C#CC[C@](N)(O)[N+](=O)[O-]**

15
positions, displacements, forces, work
C 1.659 -1.710 -1.528 0.000 0.000 0.000 0.024 -0.038 -0.031 0.000
C 1.397 -0.715 -0.904 0.000 0.000 0.000 -0.010 0.045 0.020 0.000
C 1.026 0.467 -0.135 0.000 0.000 0.000 -0.017 -0.089 0.075 0.000
C -0.287 0.277 0.630 0.000 0.000 0.000 -0.089 0.373 -0.220 0.000
N -0.624 1.449 1.335 0.000 0.000 0.000 0.073 0.101 0.004 0.000
O -0.287 -0.778 1.498 0.000 0.000 0.000 -0.167 0.163 -0.286 0.000
N -1.392 0.028 -0.543 -0.027 0.074 -0.057 2.444 -8.462 5.754 0.510
O -1.694 0.883 -1.202 0.000 0.000 0.000 -2.318 5.705 -4.717 0.000
O -1.761 -1.195 -0.576 0.000 0.000 0.000 0.131 2.107 -0.545 0.000
H 1.899 -2.582 -2.085 0.000 0.000 0.000 -0.005 0.010 0.006 0.000
H 1.776 0.684 0.624 0.000 0.000 0.000 0.000 0.013 -0.033 0.000
H 0.934 1.333 -0.788 0.000 0.000 0.000 0.020 0.047 -0.026 0.000
H -1.426 1.291 1.927 0.000 0.000 0.000 -0.044 -0.012 0.042 0.000
H -0.801 2.220 0.706 0.000 0.000 0.000 0.024 0.014 0.049 0.000
H -0.446 -1.578 0.981 0.000 0.000 0.000 -0.066 0.024 -0.092 0.000

Sum of the work: 0.510 eV. Energy above the relaxed shape: 0.469 eV